Conformers (computed, isolated molecules, atoms numbered as in the SMILES, hydrogens last, from a machine-learned potential, ±0.1 kcal/mol):

**C1CC[C@H]2CC[C@@H]2NC1**

| conformer | shape | relative energy (kcal/mol) |
| --- | --- | --- |
| 1 | differs in other angles | 0.00 |
| 2 | differs in other angles | 0.84 |
| 3 | differs in other angles | 5.15 |

**CC(C)COC(=O)/C=C/C(N)=O**

| conformer | shape | relative energy (kcal/mol) |
| --- | --- | --- |
| 1 | C1-C2-C4-O5 175°; C2-C4-O5-C6 179°; C4-O5-C6-O7 0°; O5-C6-C8-C9 179°; C8-C9-C10-N11 180° | 0.00 |
| 2 | C1-C2-C4-O5 179°; C2-C4-O5-C6 -84°; C4-O5-C6-O7 -1°; O5-C6-C8-C9 -180°; C8-C9-C10-N11 180° | 0.01 |
| 3 | C1-C2-C4-O5 -63°; C2-C4-O5-C6 -180°; C4-O5-C6-O7 0°; O5-C6-C8-C9 -179°; C8-C9-C10-N11 -179° | 0.28 |
| 4 | C1-C2-C4-O5 -64°; C2-C4-O5-C6 105°; C4-O5-C6-O7 1°; O5-C6-C8-C9 -180°; C8-C9-C10-N11 -179° | 0.67 |
| 5 | C1-C2-C4-O5 173°; C2-C4-O5-C6 136°; C4-O5-C6-O7 1°; O5-C6-C8-C9 178°; C8-C9-C10-N11 179° | 0.69 |

**CC(C)COC(=O)/C=C\C(N)=O**

| conformer | shape | relative energy (kcal/mol) |
| --- | --- | --- |
| 1 | C1-C2-C4-O5 -63°; C2-C4-O5-C6 -180°; C4-O5-C6-O7 0°; O5-C6-C8-C9 -176°; C8-C9-C10-N11 -6°; hydrogen bond N11-H···O7 1.80 Å | 0.00 |
| 2 | C1-C2-C4-O5 178°; C2-C4-O5-C6 -84°; C4-O5-C6-O7 -1°; O5-C6-C8-C9 -180°; C8-C9-C10-N11 -1°; hydrogen bond N11-H···O7 1.80 Å | 0.04 |
| 3 | C1-C2-C4-O5 -63°; C2-C4-O5-C6 -179°; C4-O5-C6-O7 0°; O5-C6-C8-C9 -178°; C8-C9-C10-N11 -4°; hydrogen bond N11-H···O7 1.80 Å | 0.29 |

**C#CC[C@](N)(C#N)C(F)(F)F**

| conformer | shape | relative energy (kcal/mol) |
| --- | --- | --- |
| 1 | C2-C3-C4-N5 61°; C3-C4-N5-H15 -53°; C3-C4-C8-F9 -176° | 0.00 |
| 2 | C2-C3-C4-N5 -52°; C3-C4-N5-H15 179°; C3-C4-C8-F9 -65° | 1.25 |
| 3 | C2-C3-C4-N5 56°; C3-C4-N5-H15 -63°; C3-C4-C8-F9 52° | 2.09 |
| 4 | C2-C3-C4-N5 177°; C3-C4-N5-H15 -178°; C3-C4-C8-F9 -50° | 2.49 |
| 5 | C2-C3-C4-N5 -50°; C3-C4-N5-H15 -73°; C3-C4-C8-F9 169° | 2.95 |

16
C#CC[C@](N)(C#N)C(F)(F)F conformer 1, 0.00 kcal/mol
C 1.42 -2.56 -0.80
C 0.54 -1.88 -0.34
C -0.50 -1.01 0.20
C -0.09 0.47 0.09
N 0.10 0.82 -1.30
C 1.11 0.72 0.93
N 2.07 0.92 1.54
C -1.23 1.34 0.64
F -0.95 2.63 0.48
F -1.42 1.12 1.94
F -2.37 1.09 0.01
H 2.20 -3.17 -1.20
H -0.69 -1.26 1.25
H -1.42 -1.14 -0.36
H 0.75 0.17 -1.72
H 0.48 1.75 -1.39

16
C#CC[C@](N)(C#N)C(F)(F)F conformer 2, 1.25 kcal/mol
C 0.91 -0.35 -2.76
C 1.04 -0.15 -1.58
C 1.21 0.12 -0.15
C -0.13 0.30 0.59
N -0.94 1.28 -0.09
C 0.18 0.80 1.95
N 0.44 1.19 3.00
C -0.86 -1.05 0.77
F -1.21 -1.56 -0.41
F -0.09 -1.94 1.39
F -1.97 -0.89 1.49
H 0.80 -0.54 -3.80
H 1.76 1.05 -0.03
H 1.78 -0.67 0.32
H -1.83 1.41 0.36
H -1.09 0.99 -1.05

16
C#CC[C@](N)(C#N)C(F)(F)F conformer 3, 2.09 kcal/mol
C 0.85 2.64 1.17
C 0.31 1.88 0.40
C -0.32 0.92 -0.49
C 0.05 -0.53 -0.08
N -0.27 -0.88 1.29
C 1.49 -0.74 -0.30
N 2.62 -0.86 -0.48
C -0.72 -1.51 -0.98
F -0.54 -1.21 -2.27
F -0.35 -2.76 -0.79
F -2.03 -1.41 -0.73
H 1.33 3.32 1.82
H -0.02 1.10 -1.52
H -1.41 1.01 -0.44
H 0.27 -0.30 1.92
H -1.25 -0.69 1.47

16
C#CC[C@](N)(C#N)C(F)(F)F conformer 4, 2.49 kcal/mol
C -0.87 -2.68 -1.04
C -0.12 -1.86 -0.58
C 0.78 -0.88 0.01
C 0.14 0.47 0.36
N 1.15 1.30 0.99
C -1.05 0.27 1.21
N -1.93 0.13 1.95
C -0.31 1.22 -0.91
F 0.67 1.27 -1.81
F -1.36 0.64 -1.48
F -0.65 2.47 -0.61
H -1.53 -3.40 -1.46
H 1.62 -0.67 -0.65
H 1.19 -1.28 0.94
H 0.76 2.19 1.27
H 1.50 0.83 1.81

**CC(=O)Cc1cccc(CN(C)C)c1**

| conformer | shape | relative energy (kcal/mol) |
| --- | --- | --- |
| 1 | C1-C2-C4-C5 -61°; C2-C4-C5-C6 -73°; C8-C9-C10-N11 129°; C9-C10-N11-C12 172° | 0.00 |
| 2 | C1-C2-C4-C5 73°; C2-C4-C5-C6 -115°; C8-C9-C10-N11 45°; C9-C10-N11-C12 68° | 0.05 |
| 3 | C1-C2-C4-C5 -61°; C2-C4-C5-C6 -70°; C8-C9-C10-N11 -131°; C9-C10-N11-C12 66° | 0.12 |
| 4 | C1-C2-C4-C5 -66°; C2-C4-C5-C6 113°; C8-C9-C10-N11 53°; C9-C10-N11-C12 67° | 0.17 |
| 5 | C1-C2-C4-C5 52°; C2-C4-C5-C6 -113°; C8-C9-C10-N11 131°; C9-C10-N11-C12 -67° | 0.38 |

**C=C[C@H](OC/C=C/C(=C)C)C1CC1**

| conformer | shape | relative energy (kcal/mol) |
| --- | --- | --- |
| 1 | C1-C2-C3-O4 -120°; C2-C3-O4-C5 73°; C3-O4-C5-C6 80°; O4-C5-C6-C7 7°; C6-C7-C8-C9 180° | 0.00 |
| 2 | C1-C2-C3-O4 7°; C2-C3-O4-C5 86°; C3-O4-C5-C6 75°; O4-C5-C6-C7 -119°; C6-C7-C8-C9 -180° | 0.01 |
| 3 | C1-C2-C3-O4 -121°; C2-C3-O4-C5 75°; C3-O4-C5-C6 -174°; O4-C5-C6-C7 -122°; C6-C7-C8-C9 179° | 0.25 |
| 4 | C1-C2-C3-O4 10°; C2-C3-O4-C5 83°; C3-O4-C5-C6 -171°; O4-C5-C6-C7 4°; C6-C7-C8-C9 -180° | 0.60 |
| 5 | C1-C2-C3-O4 16°; C2-C3-O4-C5 79°; C3-O4-C5-C6 -172°; O4-C5-C6-C7 3°; C6-C7-C8-C9 -180° | 1.00 |